Geometry and vibrations, calculated (gas phase, Å, at the energy minimum)

**Cc1cccc(C=O)c1F, C8H7FO**

17
Cc1cccc(C=O)c1F C8H7FO
C -1.3505 0.1198 2.1535
C -0.3541 0.0603 1.0354
C 1.0206 0.0928 1.2464
C 1.9264 0.0384 0.1867
C 1.4638 -0.0500 -1.1134
C 0.0900 -0.0871 -1.3670
C -0.4128 -0.1820 -2.7557
O 0.3210 -0.2195 -3.7186
C -0.7773 -0.0317 -0.2851
F -2.1035 -0.0672 -0.5139
H -2.0108 0.9785 2.0432
H -0.8404 0.1964 3.1102
H -1.9790 -0.7695 2.1651
H 1.3863 0.1641 2.2620
H 2.9876 0.0676 0.3851
H 2.1367 -0.0932 -1.9574
H -1.5040 -0.2176 -2.8765

Vibrational wavenumbers, cm⁻¹: 88, 97, 158, 194, 221, 280, 281, 369, 479, 492, 548, 552, 595, 739, 775, 796, 838, 938, 939, 999, 1022, 1030, 1068, 1102, 1181, 1229, 1284, 1296, 1333, 1421, 1429, 1477, 1491, 1513, 1517, 1638, 1664, 1746, 3002, 3051, 3118, 3141, 3183, 3203, 3216
Zero-point energy: 339.3 kJ/mol
Entropy at 298.15 K (vibrations below 60 cm^-1 counted as 60): 389.1 J/(mol K)
Rotational constants (GHz): 2.285, 1.127, 0.758

**Cc1cccc(N(C)C)c1CN, C10H16N2**

28
Cc1cccc(N(C)C)c1CN C10H16N2
C -0.6093 2.1715 2.3283
C 0.0918 1.5970 1.1244
C 1.1897 2.2767 0.5942
C 1.8865 1.7677 -0.4905
C 1.4812 0.5736 -1.0745
C 0.3820 -0.1140 -0.5662
N -0.0668 -1.3461 -1.1408
C -1.1477 -1.1385 -2.0987
C 0.9806 -2.1553 -1.7399
C -0.3164 0.3867 0.5467
C -1.4225 -0.4407 1.1636
N -0.9538 -1.6373 1.8682
H -1.6495 2.4149 2.1121
H -0.1126 3.0841 2.6509
H -0.6064 1.4753 3.1672
H 1.5050 3.2063 1.0495
H 2.7416 2.2989 -0.8845
H 2.0219 0.1823 -1.9241
H -0.7922 -0.6325 -3.0068
H -1.5697 -2.1028 -2.3805
H -1.9320 -0.5294 -1.6571
H 1.3685 -1.7404 -2.6800
H 0.5741 -3.1423 -1.9577
H 1.8073 -2.2642 -1.0409
H -1.9920 0.1632 1.8659
H -2.1256 -0.7730 0.4035
H -0.2751 -1.3693 2.5707
H -0.4586 -2.2124 1.1971

Vibrational wavenumbers, cm⁻¹: 63, 66, 97, 144, 179, 190, 215, 261, 293, 301, 304, 335, 358, 381, 420, 494, 517, 534, 572, 606, 672, 761, 804, 816, 842, 908, 912, 937, 984, 994, 1041, 1058, 1072, 1103, 1110, 1122, 1162, 1182, 1188, 1208, 1217, 1244, 1282, 1321, 1344, 1373, 1399, 1420, 1442, 1467, 1477, 1488, 1495, 1501, 1503, 1507, 1511, 1524, 1531, 1631, 1641, 1657, 2964, 2967, 3037, 3075, 3079, 3087, 3100, 3124, 3128, 3129, 3138, 3174, 3191, 3206, 3483, 3568
Zero-point energy: 649.8 kJ/mol
Entropy at 298.15 K (vibrations below 60 cm^-1 counted as 60): 456.1 J/(mol K)
Rotational constants (GHz): 1.261, 0.833, 0.584

**Cc1cccc([N+](=O)[O-])c1C, C8H9NO2**

20
Cc1cccc([N+](=O)[O-])c1C C8H9NO2
C 1.5477 1.8649 0.2802
C 0.9418 0.5465 -0.1134
C 1.6992 -0.3622 -0.8481
C 1.1934 -1.6018 -1.2210
C -0.0979 -1.9432 -0.8614
C -0.8543 -1.0189 -0.1554
N -2.2339 -1.4180 0.1432
O -2.4277 -2.5852 0.4524
O -3.1079 -0.5677 0.0420
C -0.3776 0.2260 0.2532
C -1.1883 1.1888 1.0739
H 1.6840 1.9333 1.3600
H 2.5217 1.9860 -0.1881
H 0.9181 2.7009 -0.0223
H 2.7081 -0.0914 -1.1293
H 1.8000 -2.2926 -1.7875
H -0.5332 -2.8957 -1.1204
H -0.5372 1.7680 1.7233
H -1.7311 1.8817 0.4311
H -1.9250 0.6805 1.6877

Vibrational wavenumbers, cm⁻¹: 58, 101, 135, 186, 197, 232, 250, 360, 366, 400, 458, 512, 516, 579, 632, 710, 747, 787, 815, 833, 906, 928, 993, 1016, 1046, 1066, 1072, 1112, 1179, 1208, 1237, 1286, 1322, 1396, 1418, 1428, 1472, 1480, 1497, 1509, 1512, 1514, 1586, 1625, 1663, 3040, 3057, 3105, 3127, 3133, 3157, 3182, 3208, 3229
Zero-point energy: 416.2 kJ/mol
Entropy at 298.15 K (vibrations below 60 cm^-1 counted as 60): 410.1 J/(mol K)
Rotational constants (GHz): 1.897, 0.952, 0.663

**Fc1cccc(-c2ccccc2)c1F, C12H8F2**

22
Fc1cccc(-c2ccccc2)c1F C12H8F2
F -0.5946 -3.9641 -1.3036
C -0.7776 -2.6436 -1.3888
C -1.5875 -2.1146 -2.3734
C -1.7605 -0.7352 -2.4197
C -1.1313 0.0824 -1.4923
C -0.3088 -0.4449 -0.4900
C 0.3392 0.4400 0.5025
C 1.6784 0.2754 0.8646
C 2.2730 1.1450 1.7703
C 1.5389 2.1843 2.3318
C 0.2037 2.3508 1.9825
C -0.3913 1.4849 1.0735
C -0.1451 -1.8261 -0.4630
F 0.6055 -2.4094 0.4765
H -2.0634 -2.7791 -3.0786
H -2.3832 -0.2998 -3.1869
H -1.2564 1.1545 -1.5445
H 2.2570 -0.5262 0.4294
H 3.3122 1.0118 2.0355
H 2.0035 2.8578 3.0378
H -0.3769 3.1504 2.4204
H -1.4348 1.6059 0.8160

Vibrational wavenumbers, cm⁻¹: 57, 75, 100, 182, 254, 277, 293, 312, 350, 411, 459, 507, 554, 585, 595, 597, 629, 693, 710, 737, 770, 806, 836, 860, 909, 911, 939, 985, 991, 1008, 1018, 1050, 1086, 1103, 1124, 1174, 1188, 1204, 1252, 1293, 1304, 1318, 1345, 1359, 1474, 1507, 1524, 1546, 1624, 1641, 1652, 1668, 3180, 3186, 3194, 3196, 3205, 3209, 3212, 3222
Zero-point energy: 433.3 kJ/mol
Entropy at 298.15 K (vibrations below 60 cm^-1 counted as 60): 428.1 J/(mol K)
Rotational constants (GHz): 1.622, 0.433, 0.359

**Fc1cccc(F)c1-c1ccccc1, C12H8F2**

22
Fc1cccc(F)c1-c1ccccc1 C12H8F2
F 1.8956 -0.2268 1.6019
C 1.8169 -0.4559 0.2822
C 2.9523 -0.9129 -0.3605
C 2.8876 -1.1709 -1.7237
C 1.7016 -0.9720 -2.4182
C 0.5958 -0.5162 -1.7252
F -0.5360 -0.3147 -2.4170
C 0.5964 -0.2382 -0.3579
C -0.6038 0.2476 0.3579
C -1.8373 -0.3825 0.1803
C -2.9626 0.0699 0.8573
C -2.8710 1.1586 1.7173
C -1.6468 1.7928 1.8970
C -0.5194 1.3400 1.2237
H 3.8564 -1.0626 0.2091
H 3.7630 -1.5277 -2.2456
H 1.6205 -1.1571 -3.4783
H -1.9136 -1.2298 -0.4857
H -3.9101 -0.4296 0.7132
H -3.7472 1.5105 2.2431
H -1.5679 2.6410 2.5621
H 0.4295 1.8366 1.3669

Vibrational wavenumbers, cm⁻¹: 60, 76, 97, 192, 245, 256, 265, 362, 389, 410, 472, 516, 550, 560, 584, 601, 627, 693, 708, 732, 775, 789, 805, 859, 893, 937, 981, 990, 1007, 1016, 1021, 1030, 1060, 1091, 1105, 1169, 1175, 1206, 1261, 1298, 1303, 1309, 1321, 1362, 1474, 1506, 1510, 1546, 1621, 1636, 1653, 1672, 3183, 3190, 3199, 3204, 3206, 3212, 3220, 3226
Zero-point energy: 433.1 kJ/mol
Entropy at 298.15 K (vibrations below 60 cm^-1 counted as 60): 421.8 J/(mol K)
Rotational constants (GHz): 1.348, 0.524, 0.402

**N#Cc1c(S)cccc1S, C7H5NS2**

15
N#Cc1c(S)cccc1S C7H5NS2
N -2.4452 -0.6987 2.0913
C -1.5829 -0.4528 1.3552
C -0.5231 -0.1499 0.4485
C -0.4531 -0.8143 -0.7892
S -1.6085 -2.0281 -1.3085
C 0.5862 -0.5110 -1.6656
C 1.5357 0.4373 -1.3128
C 1.4723 1.0970 -0.0938
C 0.4427 0.8102 0.7996
S 0.4349 1.6874 2.3191
H -2.4214 -1.9547 -0.2483
H 0.6453 -1.0165 -2.6187
H 2.3377 0.6665 -1.9996
H 2.2184 1.8332 0.1697
H -0.6391 1.0944 2.8530

Vibrational wavenumbers, cm⁻¹: 83, 140, 162, 170, 202, 203, 207, 349, 359, 412, 427, 539, 541, 561, 598, 734, 789, 790, 805, 900, 960, 976, 994, 1100, 1147, 1187, 1220, 1231, 1301, 1461, 1472, 1603, 1617, 2264, 2704, 2705, 3190, 3198, 3211
Zero-point energy: 254.3 kJ/mol
Entropy at 298.15 K (vibrations below 60 cm^-1 counted as 60): 402.3 J/(mol K)
Rotational constants (GHz): 1.459, 0.858, 0.540